**Conformers, computed (gas phase, atoms numbered as in the SMILES, hydrogens last, ±0.1 kcal/mol)**

**C=CCC#CCC(=O)OC**

conformer: shape, ΔE (kcal/mol)
1: C1-C2-C3-C4 0°; C5-C6-C7-O8 0°; C6-C7-O9-C10 -180°, 0.00
2: C1-C2-C3-C4 0°; C5-C6-C7-O8 -131°; C6-C7-O9-C10 180°, 0.60
3: C1-C2-C3-C4 0°; C5-C6-C7-O8 0°; C6-C7-O9-C10 -180°, 0.95
4: C1-C2-C3-C4 0°; C5-C6-C7-O8 -1°; C6-C7-O9-C10 180°, 0.97
5: C1-C2-C3-C4 -1°; C5-C6-C7-O8 116°; C6-C7-O9-C10 179°, 1.14

**C=CCC#CCC(C)=O**

1: C1-C2-C3-C4 1°; C5-C6-C7-C8 -38°, 0.00
2: C1-C2-C3-C4 -3°; C5-C6-C7-C8 -46°, 0.01
3: C1-C2-C3-C4 1°; C5-C6-C7-C8 37°, 0.06
4: C1-C2-C3-C4 0°; C5-C6-C7-C8 -38°, 0.17
5: C1-C2-C3-C4 -123°; C5-C6-C7-C8 -46°, 0.66

**C=CCC#CCC(C)C**

1: C1-C2-C3-C4 0°; C5-C6-C7-C8 175°, 0.00
2: C1-C2-C3-C4 2°; C5-C6-C7-C8 175°, 0.00
3: C1-C2-C3-C4 0°; C5-C6-C7-C8 -62°, 0.04
4: C1-C2-C3-C4 1°; C5-C6-C7-C8 63°, 0.21
5: C1-C2-C3-C4 -1°; C5-C6-C7-C8 -63°, 0.24

**CC(=O)CC#CCBr**

1: C1-C2-C4-C5 -37°, 0.00
2: C1-C2-C4-C5 -47°, 0.31
3: C1-C2-C4-C5 -35°, 0.37
4: C1-C2-C4-C5 180°, 1.27